# Calculated binding of pairs of molecules (isolated molecules, best geometry found, against the relaxed molecules far apart, machine-learned potential, ±0.1 kcal/mol)

| pair | interaction energy (kcal/mol) | closest contact |
| --- | --- | --- |
| C[C@@H](Cl)CCO with acetaldehyde (CC=O) | -7.6 | H···O 1.93 Å |
| N=C=NC[SiH3] with bromomethane (CBr) | -4.1 | N···H 2.51 Å |
| FN1CCCO1 with thiophene (c1ccsc1) | -4.2 | H···H 2.60 Å |
| FC1C=C1 with furan (c1ccoc1) | -3.3 | F···H 2.34 Å |
| formamide (NC=O) with hydrogen peroxide (OO) | -12.2 | O···H 1.77 Å |
| CC(C)CP with methanol (CO) | -4.3 | H···H 2.52 Å |